**Conformers (calculated, gas phase, atoms numbered as in the SMILES, hydrogens last, machine-learned potential, ±0.1 kcal/mol)**

CS[C@H]1Cc2nnsc2C[C@H]1O[C@@H]1CC[C@H](B(O)O)O1:

conformer	shape	energy above the lowest (kcal/mol)
1	C1-S2-C3-C4 -45°; C10-C11-O12-C13 -88°; C11-O12-C13-C14 -164°; C15-C16-B17-O18 -89°; C16-B17-O18-H36 0°; hydrogen bond O18-H···O12 1.92 Å	0.00
2	C1-S2-C3-C4 65°; C10-C11-O12-C13 -127°; C11-O12-C13-C14 -178°; C15-C16-B17-O18 58°; C16-B17-O18-H36 180°; hydrogen bond O19-H···O20 2.15 Å	0.54
3	C1-S2-C3-C4 63°; C10-C11-O12-C13 -156°; C11-O12-C13-C14 -173°; C15-C16-B17-O18 -85°; C16-B17-O18-H36 0°; hydrogen bond O18-H···O12 1.85 Å	4.19
4	C1-S2-C3-C4 74°; C10-C11-O12-C13 -91°; C11-O12-C13-C14 -173°; C15-C16-B17-O18 -106°; C16-B17-O18-H36 175°	4.59

C=C(C)/C=C/OCc1ccccc1:

conformer	shape	energy above the lowest (kcal/mol)
1	C1-C2-C4-C5 -180°; C4-C5-O6-C7 2°; C5-O6-C7-C8 -74°; O6-C7-C8-C9 148°	0.00
2	C1-C2-C4-C5 -180°; C4-C5-O6-C7 0°; C5-O6-C7-C8 180°; O6-C7-C8-C9 -89°	0.18
3	C1-C2-C4-C5 -180°; C4-C5-O6-C7 -170°; C5-O6-C7-C8 65°; O6-C7-C8-C9 44°	1.08
4	C1-C2-C4-C5 -179°; C4-C5-O6-C7 -170°; C5-O6-C7-C8 -65°; O6-C7-C8-C9 -43°	1.10
5	C1-C2-C4-C5 179°; C4-C5-O6-C7 172°; C5-O6-C7-C8 66°; O6-C7-C8-C9 47°	1.10

C=C(C)/C=C\OCc1ccccc1:

conformer	shape	energy above the lowest (kcal/mol)
1	C1-C2-C4-C5 -178°; C4-C5-O6-C7 -172°; C5-O6-C7-C8 -66°; O6-C7-C8-C9 138°	0.00
2	C1-C2-C4-C5 178°; C4-C5-O6-C7 178°; C5-O6-C7-C8 -180°; O6-C7-C8-C9 -133°	0.53
3	C1-C2-C4-C5 179°; C4-C5-O6-C7 168°; C5-O6-C7-C8 173°; O6-C7-C8-C9 -59°	0.55
4	C1-C2-C4-C5 11°; C4-C5-O6-C7 159°; C5-O6-C7-C8 -71°; O6-C7-C8-C9 -31°	0.55
5	C1-C2-C4-C5 -2°; C4-C5-O6-C7 -177°; C5-O6-C7-C8 -66°; O6-C7-C8-C9 -43°	0.83

C1CC[C@H]2CCNC[C@@H]2OC1:

conformer	shape	energy above the lowest (kcal/mol)
1	C3 on C4 equatorial; O10 on C9 equatorial	0.00
2	C3 on C4 equatorial; O10 on C9 equatorial	2.37
3	differs in other angles	4.38
4	differs in other angles	4.57
5	differs in other angles	6.00